Bond dissociation enthalpies (computed, isolated molecules, 298.15 K, from a machine-learned potential, ±2 kJ/mol):

**c1[nH]nnc1COC1CCCOC1**

bond: radicals formed; bond dissociation enthalpy (kJ/mol)
C-H: [c]1[nH]nnc1COC1CCCOC1 + [H] (hydrogen atom); 508
C-C: [c]1c[nH]nn1 + [CH2]OC1CCCOC1; 446
N-H: C1=C(COC2CCCOC2)N=N[N]1 + [H] (hydrogen atom); 442
C-H: [CH]1COCC(OCc2c[nH]nn2)C1 + [H] (hydrogen atom); 420
C-H: [CH]1CCOCC1OCc1c[nH]nn1 + [H] (hydrogen atom); 418
C-H: [CH]1OCCCC1OCc1c[nH]nn1 + [H] (hydrogen atom); 406
C-H: [CH]1CCC(OCc2c[nH]nn2)CO1 + [H] (hydrogen atom); 403
C-H: c1[nH]nnc1CO[C]1CCCOC1 + [H] (hydrogen atom); 400
C-O: [O]Cc1c[nH]nn1 + [CH]1CCCOC1; 365
C-H: [CH](OC1CCCOC1)c1c[nH]nn1 + [H] (hydrogen atom); 360
C-O: [CH2]c1c[nH]nn1 + [O]C1CCCOC1; 314

**c1c2c(cc3c1CCCC3)CCCCC2**

C-H: [c]1c2c(cc3c1CCCC3)CCCCC2 + [H] (hydrogen atom); 468
C-H: [CH]1CCc2cc3c(cc2CC1)CCCC3 + [H] (hydrogen atom); 413
C-H: [CH]1CCc2cc3c(cc2C1)CCCCC3 + [H] (hydrogen atom); 413
C-H: [CH]1CCCc2cc3c(cc2C1)CCCC3 + [H] (hydrogen atom); 411
C-H: [CH]1CCCCc2cc3c(cc21)CCCC3 + [H] (hydrogen atom); 385
C-H: [CH]1CCCc2cc3c(cc21)CCCCC3 + [H] (hydrogen atom); 358

**c1c2c(cc3n[nH]nc13)SCCC2**

C-H: [c]1c2c(cc3n[nH]nc13)CCCS2 + [H] (hydrogen atom); 480
C-H: [c]1c2c(cc3n[nH]nc13)SCCC2 + [H] (hydrogen atom); 477
C-H: [CH]1CSc2cc3n[nH]nc3cc2C1 + [H] (hydrogen atom); 413
N-H: c1c2c(cc3c1=N[N]N=3)SCCC2 + [H] (hydrogen atom); 408
C-H: [CH]1CCc2cc3n[nH]nc3cc2S1 + [H] (hydrogen atom); 380
C-H: [CH]1CCSc2cc3n[nH]nc3cc21 + [H] (hydrogen atom); 353